**Conformers, computed (isolated molecules, atoms numbered as in the SMILES, hydrogens last, machine-learned potential, ±0.1 kcal/mol)**

C=C[C@H](O)[C@@H](O)Cc1ccc(N)cc1

| conformer | shape | ΔE (kcal/mol) |
| --- | --- | --- |
| 1 | C1-C2-C3-O4 8°; C2-C3-O4-H19 -83°; C2-C3-C5-O6 68°; C3-C5-O6-H21 -59°; C3-C5-C7-C8 63°; hydrogen bond O4-H···O6 2.24 Å | 0.00 |
| 2 | C1-C2-C3-O4 -119°; C2-C3-O4-H19 -157°; C2-C3-C5-O6 168°; C3-C5-O6-H21 78°; C3-C5-C7-C8 -69°; hydrogen bond O4-H···O6 2.10 Å | 0.52 |
| 3 | C1-C2-C3-O4 -116°; C2-C3-O4-H19 45°; C2-C3-C5-O6 62°; C3-C5-O6-H21 50°; C3-C5-C7-C8 62°; hydrogen bond O6-H···O4 2.24 Å | 0.62 |
| 4 | C1-C2-C3-O4 -5°; C2-C3-O4-H19 -74°; C2-C3-C5-O6 69°; C3-C5-O6-H21 167°; C3-C5-C7-C8 -175°; hydrogen bond O4-H···O6 2.23 Å | 0.73 |
| 5 | C1-C2-C3-O4 -121°; C2-C3-O4-H19 -77°; C2-C3-C5-O6 68°; C3-C5-O6-H21 169°; C3-C5-C7-C8 -175°; hydrogen bond O4-H···O6 2.19 Å | 0.80 |

C=CO[C@]1(S(=O)(=O)CCl)CCC[C@H]2[C@H](C)[C@H](C)C[C@@]21CF

| conformer | shape | ΔE (kcal/mol) |
| --- | --- | --- |
| 1 | C1-C2-O3-C4 154°; C2-O3-C4-S5 77°; O3-C4-S5-O6 -177°; C4-S5-C8-Cl9 -64°; C18-C19-C20-F21 -42°; O3 on C4 axial; S5 on C4 equatorial; C14 on C13 equatorial; C18 on C19 equatorial; C20 on C19 axial | 0.00 |
| 2 | C1-C2-O3-C4 158°; C2-O3-C4-S5 77°; O3-C4-S5-O6 154°; C4-S5-C8-Cl9 175°; C18-C19-C20-F21 77°; O3 on C4 axial; S5 on C4 equatorial; C14 on C13 equatorial; C18 on C19 equatorial; C20 on C19 axial | 1.94 |
| 3 | C1-C2-O3-C4 155°; C2-O3-C4-S5 78°; O3-C4-S5-O6 158°; C4-S5-C8-Cl9 179°; C18-C19-C20-F21 70°; O3 on C4 axial; S5 on C4 equatorial; C14 on C13 equatorial; C18 on C19 equatorial; C20 on C19 axial | 2.01 |
| 4 | C1-C2-O3-C4 151°; C2-O3-C4-S5 83°; O3-C4-S5-O6 84°; C4-S5-C8-Cl9 -170°; C18-C19-C20-F21 174°; O3 on C4 axial; S5 on C4 equatorial; C14 on C13 equatorial; C18 on C19 equatorial; C20 on C19 axial | 2.36 |
| 5 | C1-C2-O3-C4 -168°; C2-O3-C4-S5 98°; O3-C4-S5-O6 -152°; C4-S5-C8-Cl9 90°; C18-C19-C20-F21 166°; O3 on C4 axial; S5 on C4 equatorial; C14 on C13 equatorial; C18 on C19 equatorial; C20 on C19 axial | 2.62 |

C=CO[C@]1(S(=O)(=O)CCl)CCC[C@H]2[C@@H](C)[C@H](C)C[C@]21CF

| conformer | shape | ΔE (kcal/mol) |
| --- | --- | --- |
| 1 | C1-C2-O3-C4 -136°; C2-O3-C4-S5 167°; O3-C4-S5-O6 -153°; C4-S5-C8-Cl9 -171°; C18-C19-C20-F21 -153°; O3 on C4 axial; S5 on C4 equatorial; C14 on C13 equatorial; C18 on C19 axial; C20 on C19 equatorial | 0.00 |
| 2 | C1-C2-O3-C4 -164°; C2-O3-C4-S5 94°; O3-C4-S5-O6 -155°; C4-S5-C8-Cl9 -173°; C18-C19-C20-F21 -28°; O3 on C4 axial; S5 on C4 equatorial; C14 on C13 equatorial; C18 on C19 axial; C20 on C19 equatorial | 0.87 |
| 3 | C1-C2-O3-C4 154°; C2-O3-C4-S5 69°; O3-C4-S5-O6 43°; C4-S5-C8-Cl9 73°; C18-C19-C20-F21 42° | 2.15 |
| 4 | C1-C2-O3-C4 163°; C2-O3-C4-S5 74°; O3-C4-S5-O6 144°; C4-S5-C8-Cl9 167°; C18-C19-C20-F21 -64° | 2.95 |
| 5 | C1-C2-O3-C4 164°; C2-O3-C4-S5 -62°; O3-C4-S5-O6 56°; C4-S5-C8-Cl9 -88°; C18-C19-C20-F21 48° | 3.76 |